# Reaction energies (computed, isolated molecules, 298.15 K, from a machine-learned potential, ±0.6 kcal/mol)

| reaction | ΔH (kcal/mol) | ΔG (kcal/mol) |
| --- | --- | --- |
| CC12CCCC1OCN2 + ClCl = CC12NCOC1CCC2Cl + Cl | -30.3 | -29.8 |
| CC12CCCC1OCN2 + ClCl = CC12CCC(Cl)C1OCN2 + Cl | -31.1 | -30.5 |